Electron affinities of radicals, calculated (gas phase, 298.15 K, machine-learned potential, ±0.02 eV)

radical,anion,electron affinity (eV)
[NH]CC1Cc2[nH]ccc21,[NH-]CC1Cc2[nH]ccc21,0.794
[NH]CC1CCC(Cc2ccccc2)C1,[NH-]CC1CCC(Cc2ccccc2)C1,0.895
COc1ccc(C[C](C#N)C2CC2)cc1,COc1ccc(C[C-](C#N)C2CC2)cc1,1.435
NC(=O)[CH]SCCc1ccccc1,NC(=O)[CH-]SCCc1ccccc1,1.902
CC(=O)[CH]C=C=CCCc1ccccc1,CC(=O)[CH-]C=C=CCCc1ccccc1,1.924
[CH2]C(=O)CC=C=CCCc1ccccc1,[CH2-]C(=O)CC=C=CCCc1ccccc1,1.990
NCC1CC2=C1C=C[N]2,NCC1Cc2[n-]ccc21,2.217
[O]Cc1coc(CO)n1,[O-]Cc1coc(CO)n1,2.325
[O]Cc1nc(CO)co1,[O-]Cc1nc(CO)co1,2.415
[NH]C(=O)CSCCc1ccccc1,[NH-]C(=O)CSCCc1ccccc1,3.202
C=CC(OCC=CC([O])=O)OC(F)(F)F,C=CC(OCC=CC(=O)[O-])OC(F)(F)F,3.897